# Heats of reaction (computed, gas phase, 298.15 K, ±0.4 to 0.9 kcal/mol)

reaction: heat of reaction (kcal/mol), Gibbs energy of reaction (kcal/mol), log10 K
- [N-]=[N+]=NCCc1ccccc1 + ClCl -> [N-]=[N+]=NC(Cl)Cc1ccccc1 + Cl: -30.3, -29.7, 21.8
- [N-]=[N+]=NCCc1ccccc1 + O[N+](=O)[O-] -> [N-]=[N+]=NCCc1cccc([N+](=O)[O-])c1 + O: -30.5, -28.9, 21.2
- [N-]=[N+]=NCCl + O -> [N-]=[N+]=NCO + Cl: 1.4, 2.0, -1.5
- [N-]=[N+]=NCCl + ClCl -> [N-]=[N+]=NC(Cl)Cl + Cl: -26.6, -26.0, 19.0
- [N-]=[N+]=NCN + C#C -> NCn1ccnn1: -65.9, -53.3, 39.0
- [N-]=[N+]=NCN + ClCl -> [N-]=[N+]=NC(N)Cl + Cl: -32.4, -31.7, 23.2
- [N-]=[N+]=NCOc1ccccc1 + C#C -> c1ccc(OCn2ccnn2)cc1: -64.8, -51.9, 38.1
- [N-]=[N+]=NCOc1ccccc1 + ClCl -> [N-]=[N+]=NCOc1cccc(Cl)c1 + Cl: -29.2, -28.6, 20.9
- [N-]=[N+]=NC[SiH3] + [H][H] -> NC[SiH3] + N#N: -76.3, -77.9, 57.1
- [N-]=[N+]=NC[SiH3] + ClCl -> [N-]=[N+]=NC([SiH3])Cl + Cl: -28.8, -28.3, 20.7
- [N-]=[N+]=NCc1ccc(Cl)cc1 + ClCl -> [N-]=[N+]=NC(Cl)c1ccc(Cl)cc1 + Cl: -29.3, -28.7, 21.1
- [N-]=[N+]=NCc1ccc(Cl)cc1 + C -> CN=[N+]=[N-] + Cc1ccc(Cl)cc1: 3.4, 0.3, -0.3
- [N-]=[N+]=NCc1ccc(F)cc1 + C#C -> Fc1ccc(Cn2ccnn2)cc1: -66.2, -53.5, 39.2
- [N-]=[N+]=NCc1ccc(F)cc1 + C -> CN=[N+]=[N-] + Cc1ccc(F)cc1: 3.7, 0.7, -0.5
- [N-]=[N+]=NCc1ccc([N+](=O)[O-])cc1 + O[N+](=O)[O-] -> [N-]=[N+]=NCc1ccc([N+](=O)[O-])c([N+](=O)[O-])c1 + O: -18.4, -17.2, 12.6
- [N-]=[N+]=NCc1ccc([N+](=O)[O-])cc1 + C#C -> O=[N+]([O-])c1ccc(Cn2ccnn2)cc1: -66.2, -53.5, 39.2
- [N-]=[N+]=NCc1ccccc1 + [H][H] -> NCc1ccccc1 + N#N: -76.1, -78.2, 57.3
- [N-]=[N+]=NCc1ccccc1 + ClCl -> [N-]=[N+]=NCc1cccc(Cl)c1 + Cl: -29.1, -28.5, 20.9
- [N-]=[N+]=NCc1ccco1 + ClCl -> [N-]=[N+]=NCc1ccc(Cl)o1 + Cl: -26.3, -25.7, 18.8
- [N-]=[N+]=NCc1ccco1 + ClCl -> [N-]=[N+]=NC(Cl)c1ccco1 + Cl: -28.0, -27.2, 20.0
- [N-]=[N+]=NCc1cccs1 + C#C -> c1csc(Cn2ccnn2)c1: -65.5, -52.8, 38.7
- [N-]=[N+]=NCc1cccs1 + ClCl -> [N-]=[N+]=NCc1ccc(Cl)s1 + Cl: -25.2, -24.7, 18.1
- C#CCNC(=O)NC + ClCl -> C#CC(Cl)NC(=O)NC + Cl: -28.9, -28.5, 20.9
- C#CCNC(=O)NC + C -> C#CC + CNC(=O)NC: 1.1, 0.2, -0.2